Computed electron affinities of radicals (gas phase, 298.15 K, ±0.02 eV)

radical: anion | electron affinity (eV)
C=CC[N]CCC: C=CC[N-]CCC | 0.921
C=CCN[CH]C(C)=O: C=CCN[CH-]C(C)=O | 1.141
C=CCN[CH]C=O: C=CCN[CH-]C=O | 1.169
C=CC[N]CC(C)=O: C=CC[N-]CC(C)=O | 1.345
C=CC[N]CC=O: C=CC[N-]CC=O | 1.468
C=CC[N]CC(F)(F)F: C=CC[N-]CC(F)(F)F | 1.483
[CH2]C(=O)CNCC=C: C=CCNCC([CH2-])=O | 2.101